Computed geometry (gas phase, Å, at the energy minimum)

C[C@H]1CCSCS[C@H]([C@@H](O)[C@@H]2CCSC2)C1, C12H22OS3:

38
C[C@H]1CCSCS[C@H]([C@@H](O)[C@@H]2CCSC2)C1
H 1.31 -1.25 -1.87
C 0.67 -0.43 -1.55
H 2.35 -2.72 -0.96
H 2.38 -3.57 0.57
H 4.57 0.11 -0.35
H 2.25 1.22 0.35
H -4.08 2.04 1.82
C -1.30 0.11 2.42
C 0.57 2.11 -1.50
H 1.14 3.02 -1.64
C 3.55 -0.23 -0.55
H 1.90 0.89 -2.65
C -1.40 -0.43 -0.09
H -1.84 -2.12 -0.94
H -4.02 -0.30 0.44
C -2.04 -0.60 1.30
C 2.63 0.99 -0.65
O -2.12 -1.20 -1.05
S 0.37 -2.42 0.41
C 2.14 -2.62 0.10
C -3.43 0.02 1.30
C -3.25 1.54 1.32
H -3.96 -0.29 2.21
H 3.59 -0.79 -1.48
H 0.12 2.15 -0.51
H -2.09 -1.67 1.52
H 3.23 1.85 -0.95
H -0.15 -0.40 -2.26
C 1.47 0.88 -1.64
C 0.10 -0.71 -0.15
H -1.66 -0.24 3.39
H -0.22 -0.01 2.40
H 0.60 -0.07 0.58
H -1.53 0.61 -0.41
S 3.24 -1.39 0.81
H -3.16 1.95 0.31
H -0.23 2.09 -2.24
S -1.70 1.88 2.23

Rotational constants (GHz): 0.573, 0.268, 0.245

C[C@H]1CCSCS[C@@H]([C@H](O)[C@H]2CCSC2)C1, C12H22OS3:

38
C[C@H]1CCSCS[C@@H]([C@H](O)[C@H]2CCSC2)C1
C 0.17 0.40 -0.82
H -0.64 -1.77 -4.39
H -0.09 3.01 -1.62
S 2.35 0.44 4.28
C -0.11 0.03 -3.35
H 2.19 2.39 2.87
O -1.13 -1.27 2.33
H -0.28 2.74 -3.35
S -0.12 -2.57 -2.24
C -0.17 -0.87 1.36
H -1.50 1.00 -2.05
H -1.85 -1.26 -3.23
C -0.84 -0.13 0.20
H 0.01 1.98 1.95
H 2.27 -1.51 2.87
H -1.01 -3.20 -0.16
C 1.49 1.85 3.51
H 0.69 1.22 -0.33
H -0.50 1.02 3.35
H 0.91 -0.37 -1.02
H 1.66 0.23 1.37
C -0.41 0.93 -2.15
H 0.34 -1.75 0.95
C 1.53 -0.80 3.23
C 0.35 1.26 2.70
C -1.44 -2.67 -1.00
C -0.78 -1.34 -3.40
H -0.41 0.56 -4.25
H 0.77 -1.32 3.81
C 0.14 2.32 -2.43
H 0.98 -0.11 -3.42
H -2.27 -3.26 -1.38
H 1.23 2.29 -2.55
H -1.40 0.71 0.62
C 0.88 -0.03 2.08
H 1.14 2.53 4.29
H -1.92 -1.55 1.85
S -2.21 -1.13 -0.48

Rotational constants (GHz): 0.647, 0.214, 0.189

C[C@H]1CCSCS[C@@H]([C@H](O)[C@@H]2CCSC2)C1, C12H22OS3:

38
C[C@H]1CCSCS[C@@H]([C@H](O)[C@@H]2CCSC2)C1
C -1.10 3.22 1.42
S -0.46 2.35 3.86
H 1.28 -3.93 -1.17
H 0.04 -3.71 -3.07
H -1.88 3.44 0.68
H 0.54 0.54 2.65
H 1.34 -2.28 0.69
H -0.36 0.21 -2.67
H -2.63 2.79 2.90
H 1.65 0.21 0.52
S 1.88 0.26 -1.78
H -0.30 3.95 1.30
S 0.65 -1.64 -3.86
H -0.90 -2.49 -2.25
H -1.74 4.28 3.22
H -0.85 -0.85 -0.87
C 1.06 -2.87 -1.34
C -0.56 -3.25 0.53
C 0.63 -0.02 -3.07
H -0.58 1.72 -0.90
H 1.34 2.08 2.28
O 1.11 2.69 -0.23
C 0.12 -2.76 -2.55
H -1.36 1.11 1.29
C 0.51 -2.31 -0.03
C -0.08 -0.90 -0.10
C -1.66 3.27 2.83
H -0.91 -2.91 1.51
H 1.67 2.48 -0.99
C 0.38 1.59 2.44
C 0.88 0.28 -0.25
H -0.16 -4.26 0.65
H -1.42 -3.30 -0.13
H 2.01 -2.40 -1.59
C 0.18 1.64 -0.11
C -0.53 1.82 1.23
H -0.62 -0.74 0.84
H 0.83 0.68 -3.88

Rotational constants (GHz): 0.719, 0.200, 0.172

C=C[C@H](OC/C=C/CCO)SC, C9H16O2S:

28
C=C[C@H](OC/C=C/CCO)SC
H -2.60 2.17 -1.78
O 0.97 -0.54 -0.14
H -0.62 1.10 -2.60
H -2.97 3.97 -0.11
S 1.42 -3.17 -0.51
C 0.76 -0.19 -1.49
C 2.37 -1.55 1.48
H -3.28 1.54 -0.28
H -1.02 0.66 0.39
O -1.03 4.00 -0.64
C 1.80 -0.84 2.45
C -2.11 3.31 -0.04
H -0.49 -4.30 0.27
C 1.96 -1.51 0.04
H 3.17 -2.25 1.70
H 2.14 -0.93 3.47
C 0.02 -3.40 0.60
H -0.66 -2.56 0.51
H 0.59 -1.10 -2.08
C -2.39 1.98 -0.73
H 2.83 -1.31 -0.59
H -0.30 3.38 -0.71
H 1.65 0.30 -1.89
H 0.35 -3.52 1.63
H -1.91 3.14 1.03
C -1.23 1.05 -0.60
C -0.42 0.72 -1.60
H 1.00 -0.15 2.23

Rotational constants (GHz): 1.410, 0.337, 0.315